Calculated bond dissociation enthalpies of methoxycyclohexane (COC1CCCCC1) (gas phase, 298.15 K, from a machine-learned potential, ±1.9 kJ/mol)

| bond | radicals formed | bond dissociation enthalpy (kJ/mol) |
| --- | --- | --- |
| C-H | COC1[CH]CCCC1 + hydrogen atom ([H]) | 417 |
| C-H | COC1CC[CH]CC1 + hydrogen atom ([H]) | 415 |
| C-H | COC1C[CH]CCC1 + hydrogen atom ([H]) | 414 |
| C-H | [CH2]OC1CCCCC1 + hydrogen atom ([H]) | 399 |
| C-H | CO[C]1CCCCC1 + hydrogen atom ([H]) | 398 |
| C-O | methoxy radical (C[O]) + [CH]1CCCCC1 | 362 |
| C-O | methyl radical ([CH3]) + [O]C1CCCCC1 | 349 |